Conformers, calculated (isolated molecules, atoms numbered as in the SMILES, hydrogens last, from a machine-learned potential, ±0.4 kJ/mol)

**OC/C=C\[C@H]1CCCCN[C@H]2CCCC[C@H]12**

| conformer | shape | energy above the lowest (kJ/mol) |
| --- | --- | --- |
| 1 | H17-O1-C2-C3 -50°; O1-C2-C3-C4 124°; C3-C4-C5-C6 79°; N10 on C11 equatorial; C5 on C16 equatorial | 0.00 |
| 2 | H17-O1-C2-C3 -57°; O1-C2-C3-C4 -110°; C3-C4-C5-C6 77°; N10 on C11 equatorial; C5 on C16 equatorial | 4.16 |
| 3 | H17-O1-C2-C3 52°; O1-C2-C3-C4 -120°; C3-C4-C5-C6 126° | 8.32 |
| 4 | H17-O1-C2-C3 -50°; O1-C2-C3-C4 -66°; C3-C4-C5-C6 110°; N10 on C11 equatorial; C5 on C16 equatorial | 8.68 |
| 5 | H17-O1-C2-C3 43°; O1-C2-C3-C4 68°; C3-C4-C5-C6 106° | 13.19 |

**c1cncc(CSc2cc3cn[nH]c3c3c2NCN3)c1**

| conformer | shape | energy above the lowest (kJ/mol) |
| --- | --- | --- |
| 1 | C4-C5-C6-S7 -82°; C5-C6-S7-C8 -58°; C6-S7-C8-C9 -84° | 0.00 |
| 2 | C4-C5-C6-S7 -82°; C5-C6-S7-C8 -60°; C6-S7-C8-C9 -84° | 0.03 |
| 3 | C4-C5-C6-S7 94°; C5-C6-S7-C8 -65°; C6-S7-C8-C9 -85° | 4.74 |
| 4 | C4-C5-C6-S7 -84°; C5-C6-S7-C8 -57°; C6-S7-C8-C9 107° | 7.10 |
| 5 | C4-C5-C6-S7 106°; C5-C6-S7-C8 -50°; C6-S7-C8-C9 119° | 10.56 |

**Fc1cc(OC(F)(F)F)[nH]n1**

| conformer | shape | energy above the lowest (kJ/mol) |
| --- | --- | --- |
| 1 | C3-C4-O5-C6 -1°; C4-O5-C6-F7 -60° | 0.00 |
| 2 | C3-C4-O5-C6 -179°; C4-O5-C6-F7 180° | 7.71 |

**CC(C)C/C(CO)=N\O**

| conformer | shape | energy above the lowest (kJ/mol) |
| --- | --- | --- |
| 1 | C1-C2-C4-C5 -177°; C2-C4-C5-C6 -106°; C4-C5-C6-O7 177°; C5-C6-O7-H21 6°; C5-N8-O9-H22 178°; hydrogen bond O7-H···N8 2.04 Å | 0.00 |
| 2 | C1-C2-C4-C5 -174°; C2-C4-C5-C6 81°; C4-C5-C6-O7 -176°; C5-C6-O7-H21 -5°; C5-N8-O9-H22 -178°; hydrogen bond O7-H···N8 2.03 Å | 1.43 |
| 3 | C1-C2-C4-C5 -179°; C2-C4-C5-C6 -105°; C4-C5-C6-O7 -63°; C5-C6-O7-H21 -66°; C5-N8-O9-H22 179° | 4.62 |
| 4 | C1-C2-C4-C5 -64°; C2-C4-C5-C6 -81°; C4-C5-C6-O7 -64°; C5-C6-O7-H21 -66°; C5-N8-O9-H22 179° | 4.71 |
| 5 | C1-C2-C4-C5 -61°; C2-C4-C5-C6 -78°; C4-C5-C6-O7 71°; C5-C6-O7-H21 65°; C5-N8-O9-H22 178° | 7.46 |

**COCN(C)c1cocc1C**

| conformer | shape | energy above the lowest (kJ/mol) |
| --- | --- | --- |
| 1 | C1-O2-C3-N4 69°; O2-C3-N4-C5 69°; C3-N4-C6-C7 -119° | 0.00 |
| 2 | C1-O2-C3-N4 75°; O2-C3-N4-C5 57°; C3-N4-C6-C7 132° | 0.18 |
| 3 | C1-O2-C3-N4 178°; O2-C3-N4-C5 -65°; C3-N4-C6-C7 -22° | 0.68 |
| 4 | C1-O2-C3-N4 68°; O2-C3-N4-C5 65°; C3-N4-C6-C7 -13° | 3.49 |
| 5 | C1-O2-C3-N4 -64°; O2-C3-N4-C5 117°; C3-N4-C6-C7 -137° | 6.87 |

**CS[C@H]1CCC[C@@H](C(C)(C)C)O1**

| conformer | shape | energy above the lowest (kJ/mol) |
| --- | --- | --- |
| 1 | C1-S2-C3-C4 175°; C6-C7-C8-C9 -178°; S2 on C3 equatorial; C8 on C7 equatorial | 0.00 |
| 2 | C1-S2-C3-C4 -62°; C6-C7-C8-C9 -176°; S2 on C3 equatorial; C8 on C7 equatorial | 4.03 |
| 3 | C1-S2-C3-C4 74°; C6-C7-C8-C9 -59°; S2 on C3 equatorial; C8 on C7 equatorial | 12.15 |
| 4 | C1-S2-C3-C4 174°; C6-C7-C8-C9 56° | 20.48 |
| 5 | C1-S2-C3-C4 -176°; C6-C7-C8-C9 -54° | 20.49 |